Conformers, calculated (gas phase, atoms numbered as in the SMILES, hydrogens last, machine-learned potential, ±0.1 kcal/mol)

COC(=O)[C@@H](Br)CCC1CCC1:

conformer: shape, relative energy (kcal/mol)
1: C1-O2-C3-O4 3°; O2-C3-C5-Br6 89°; C3-C5-C7-C8 67°; C5-C7-C8-C9 179°; C7-C8-C9-C10 -173°, 0.00
2: C1-O2-C3-O4 3°; O2-C3-C5-Br6 91°; C3-C5-C7-C8 63°; C5-C7-C8-C9 58°; C7-C8-C9-C10 61°, 0.42
3: C1-O2-C3-O4 -3°; O2-C3-C5-Br6 -77°; C3-C5-C7-C8 61°; C5-C7-C8-C9 179°; C7-C8-C9-C10 -171°, 0.49
4: C1-O2-C3-O4 3°; O2-C3-C5-Br6 87°; C3-C5-C7-C8 67°; C5-C7-C8-C9 -177°; C7-C8-C9-C10 172°, 0.61
5: C1-O2-C3-O4 -2°; O2-C3-C5-Br6 -70°; C3-C5-C7-C8 56°; C5-C7-C8-C9 60°; C7-C8-C9-C10 61°, 0.61

c1nscc1OC[C@@H]1CCCCOCC1:

1: C4-C5-O6-C7 1°; C5-O6-C7-C8 -180°; O6-C7-C8-C9 -176°, 0.00
2: C4-C5-O6-C7 4°; C5-O6-C7-C8 77°; O6-C7-C8-C9 -178°, 0.65
3: C4-C5-O6-C7 0°; C5-O6-C7-C8 179°; O6-C7-C8-C9 -61°, 0.96
4: C4-C5-O6-C7 174°; C5-O6-C7-C8 -75°; O6-C7-C8-C9 -61°, 2.04
5: C4-C5-O6-C7 180°; C5-O6-C7-C8 -180°; O6-C7-C8-C9 61°, 2.31

O=C(Nc1cscc1Br)[C@@H]1SCN[C@@H]2CCCCC[C@@H]21:

1: O1-C2-N3-C4 -1°; C2-N3-C4-C5 3°; O1-C2-C10-S11 -159°; C2 on C10 equatorial; C15 on C14 equatorial; C19 on C20 axial, 0.00
2: O1-C2-N3-C4 2°; C2-N3-C4-C5 1°; O1-C2-C10-S11 22°; C2 on C10 equatorial; C15 on C14 equatorial; C19 on C20 axial, 0.14
3: O1-C2-N3-C4 0°; C2-N3-C4-C5 0°; O1-C2-C10-S11 -118°; hydrogen bond N3-H···N13 1.92 Å, 1.42
4: O1-C2-N3-C4 0°; C2-N3-C4-C5 7°; O1-C2-C10-S11 149°, 1.61
5: O1-C2-N3-C4 -4°; C2-N3-C4-C5 3°; O1-C2-C10-S11 -119°; hydrogen bond N3-H···N13 1.88 Å, 1.75

O=C(Nc1cscc1Br)[C@@H]1SCN[C@@H]2CCCCC[C@H]21:

1: O1-C2-N3-C4 -4°; C2-N3-C4-C5 2°; O1-C2-C10-S11 88°, 0.00
2: O1-C2-N3-C4 0°; C2-N3-C4-C5 -3°; O1-C2-C10-S11 -154°, 0.11
3: O1-C2-N3-C4 -1°; C2-N3-C4-C5 3°; O1-C2-C10-S11 106°; C2 on C10 equatorial; C15 on C14 equatorial; C19 on C20 equatorial, 0.30
4: O1-C2-N3-C4 -2°; C2-N3-C4-C5 0°; O1-C2-C10-S11 92°; C2 on C10 equatorial; C15 on C14 equatorial; C19 on C20 equatorial, 1.15

O=C(Nc1cscc1Br)[C@@H]1SCN[C@H]2CCCCC[C@H]21:

1: O1-C2-N3-C4 0°; C2-N3-C4-C5 4°; O1-C2-C10-S11 166°; C2 on C10 axial; C15 on C14 equatorial; C19 on C20 axial, 0.00
2: O1-C2-N3-C4 0°; C2-N3-C4-C5 1°; O1-C2-C10-S11 163°; C2 on C10 axial; C15 on C14 equatorial; C19 on C20 axial, 0.00
3: O1-C2-N3-C4 -3°; C2-N3-C4-C5 1°; O1-C2-C10-S11 96°; C2 on C10 equatorial; C15 on C14 axial; C19 on C20 equatorial, 6.37
4: O1-C2-N3-C4 -4°; C2-N3-C4-C5 4°; O1-C2-C10-S11 102°; C2 on C10 equatorial; C15 on C14 axial; C19 on C20 equatorial, 6.37
5: O1-C2-N3-C4 -2°; C2-N3-C4-C5 1°; O1-C2-C10-S11 94°; C2 on C10 equatorial; C15 on C14 axial; C19 on C20 equatorial, 6.38

CS/C(=C/[SiH3])C1CC1:

1: C1-S2-C3-C4 -2°; S2-C3-C6-C7 126°, 0.00
2: C1-S2-C3-C4 -145°; S2-C3-C6-C7 119°, 2.63
3: C1-S2-C3-C4 155°; S2-C3-C6-C7 154°, 2.88